Vibrations (calculated, gas phase, harmonic):

**C[C@@H]1C[C@@H]2CC[C@](CN)(OC(F)(F)F)C[C@@H]2[C@@H]1S(C)(=O)=O, C13H22F3NO3S**

Harmonic vibrations (cm^-1): 40, 46, 59, 74, 86, 104, 108, 120, 164, 179, 200, 211, 219, 234, 250, 264, 268, 282, 304, 322, 335, 355, 362, 392, 404, 418, 436, 466, 510, 513, 543, 555, 568, 599, 628, 653, 703, 711, 731, 756, 777, 820, 837, 860, 884, 891, 908, 930, 940, 965, 970, 981, 990, 1000, 1006, 1046, 1063, 1070, 1086, 1104, 1110, 1126, 1152, 1164, 1176, 1182, 1186, 1202, 1229, 1238, 1249, 1262, 1268, 1288, 1299, 1312, 1318, 1333, 1336, 1349, 1356, 1357, 1367, 1368, 1378, 1387, 1403, 1405, 1417, 1429, 1445, 1462, 1463, 1487, 1491, 1496, 1498, 1505, 1513, 1516, 1657, 3006, 3016, 3033, 3043, 3046, 3048, 3051, 3062, 3073, 3076, 3080, 3086, 3100, 3109, 3119, 3134, 3138, 3142, 3167, 3175, 3513, 3599
Zero-point energy: 940.8 kJ/mol
Entropy at 298.15 K (vibrations below 60 cm^-1 counted as 60): 615.4 J/(mol K)
Rotational constants (GHz): 0.450, 0.189, 0.182

**C[C@@H]1C[C@@H]2CC[C@](CN)(OC(F)(F)F)C[C@H]2[C@@H]1S(C)(=O)=O, C13H22F3NO3S**

Harmonic vibrations (cm^-1): 18, 34, 43, 76, 81, 90, 96, 146, 175, 196, 204, 209, 218, 228, 253, 269, 288, 298, 313, 333, 344, 346, 359, 389, 414, 439, 451, 474, 487, 491, 522, 542, 560, 568, 618, 633, 661, 701, 721, 763, 807, 817, 844, 860, 868, 900, 904, 931, 950, 952, 971, 977, 984, 1016, 1026, 1043, 1076, 1083, 1107, 1116, 1132, 1142, 1151, 1160, 1165, 1176, 1182, 1201, 1215, 1228, 1243, 1261, 1277, 1294, 1299, 1306, 1317, 1326, 1340, 1347, 1355, 1356, 1361, 1376, 1381, 1395, 1397, 1409, 1413, 1415, 1418, 1461, 1466, 1482, 1490, 1499, 1502, 1505, 1510, 1524, 1670, 2984, 3016, 3031, 3031, 3033, 3038, 3042, 3046, 3057, 3064, 3078, 3091, 3098, 3100, 3107, 3109, 3114, 3135, 3162, 3191, 3520, 3608
Zero-point energy: 939.6 kJ/mol
Entropy at 298.15 K (vibrations below 60 cm^-1 counted as 60): 614.8 J/(mol K)
Rotational constants (GHz): 0.455, 0.188, 0.170

**C[C@@H]1C[C@@H]2CC[C@@](CN[C@@H]3NCCCO3)(OC(F)(F)F)N[C@H]2O1, C14H24F3N3O3**

Harmonic vibrations (cm^-1): 24, 36, 45, 49, 58, 69, 95, 111, 130, 146, 166, 186, 213, 238, 253, 275, 278, 301, 320, 351, 362, 371, 398, 413, 447, 461, 479, 498, 498, 508, 537, 564, 565, 604, 615, 628, 642, 659, 690, 718, 749, 796, 808, 818, 846, 866, 883, 909, 915, 932, 937, 944, 960, 978, 990, 1002, 1012, 1051, 1061, 1069, 1076, 1094, 1111, 1123, 1145, 1149, 1152, 1165, 1168, 1172, 1182, 1191, 1211, 1222, 1228, 1238, 1248, 1255, 1267, 1276, 1287, 1298, 1314, 1322, 1346, 1349, 1359, 1362, 1371, 1377, 1387, 1396, 1398, 1400, 1414, 1415, 1417, 1429, 1439, 1476, 1483, 1484, 1492, 1498, 1502, 1505, 1507, 1508, 1518, 1545, 1564, 2892, 2937, 2947, 2990, 3029, 3035, 3037, 3042, 3053, 3053, 3064, 3067, 3096, 3097, 3107, 3109, 3113, 3115, 3117, 3121, 3128, 3526, 3542, 3609
Zero-point energy: 1047.9 kJ/mol
Entropy at 298.15 K (vibrations below 60 cm^-1 counted as 60): 632.4 J/(mol K)
Rotational constants (GHz): 0.302, 0.199, 0.142

**C[C@@H]1C[C@@H]2CC[C@](CN[C@@H]3NCCCO3)(OC(F)(F)F)N[C@H]2O1, C14H24F3N3O3**

Harmonic vibrations (cm^-1): 23, 36, 45, 60, 62, 82, 101, 116, 128, 164, 186, 203, 222, 246, 267, 272, 283, 320, 332, 353, 368, 381, 412, 422, 450, 461, 468, 484, 503, 520, 546, 551, 572, 593, 611, 622, 645, 686, 696, 717, 761, 813, 829, 834, 857, 873, 878, 893, 907, 926, 933, 943, 953, 967, 989, 993, 996, 1028, 1057, 1064, 1079, 1111, 1118, 1132, 1144, 1150, 1156, 1162, 1166, 1177, 1196, 1202, 1214, 1219, 1229, 1236, 1244, 1252, 1264, 1284, 1287, 1304, 1318, 1331, 1346, 1354, 1359, 1375, 1377, 1382, 1389, 1397, 1400, 1404, 1410, 1417, 1428, 1430, 1436, 1476, 1477, 1488, 1489, 1492, 1495, 1498, 1504, 1506, 1510, 1512, 1515, 2939, 2948, 3000, 3027, 3033, 3036, 3038, 3039, 3044, 3055, 3057, 3078, 3090, 3105, 3105, 3114, 3116, 3117, 3122, 3130, 3158, 3496, 3524, 3576
Zero-point energy: 1049.7 kJ/mol
Entropy at 298.15 K (vibrations below 60 cm^-1 counted as 60): 624.6 J/(mol K)
Rotational constants (GHz): 0.414, 0.164, 0.140